Bond dissociation enthalpies of COCC#CCCO, computed (gas phase, 298.15 K, from a machine-learned potential, ±0.02 eV)

{"bond": "C-O", "radicals_formed": "methoxy radical (C[O]) + [CH2]C#CCCO", "bond_dissociation_enthalpy_ev": 3.141}
{"bond": "C-C", "radicals_formed": "[CH2]C#CCOC + [CH2]O", "bond_dissociation_enthalpy_ev": 3.331}
{"bond": "C-O", "radicals_formed": "methyl radical ([CH3]) + [O]CC#CCCO", "bond_dissociation_enthalpy_ev": 3.676}
{"bond": "C-H", "radicals_formed": "CO[CH]C#CCCO + hydrogen atom ([H])", "bond_dissociation_enthalpy_ev": 3.706}
{"bond": "C-H", "radicals_formed": "COCC#C[CH]CO + hydrogen atom ([H])", "bond_dissociation_enthalpy_ev": 3.915}
{"bond": "C-H", "radicals_formed": "COCC#CC[CH]O + hydrogen atom ([H])", "bond_dissociation_enthalpy_ev": 4.153}
{"bond": "C-O", "radicals_formed": "[CH2]CC#CCOC + hydroxyl radical ([OH])", "bond_dissociation_enthalpy_ev": 4.176}
{"bond": "C-H", "radicals_formed": "[CH2]OCC#CCCO + hydrogen atom ([H])", "bond_dissociation_enthalpy_ev": 4.189}
{"bond": "O-H", "radicals_formed": "COCC#CCC[O] + hydrogen atom ([H])", "bond_dissociation_enthalpy_ev": 4.602}
{"bond": "C-C", "radicals_formed": "[CH2]OC + [C]#CCCO", "bond_dissociation_enthalpy_ev": 5.163}
{"bond": "C-C", "radicals_formed": "[C]#CCOC + [CH2]CO", "bond_dissociation_enthalpy_ev": 5.463}